Calculated enthalpies of isomers (gas phase, 298.15 K)

C14H15NO (±1.1 kJ/mol)

isomer: enthalpy above the lowest of these (kJ/mol)
COC/C(=C\c1ccc(C#N)cc1)C1CC1: 0
COC/C(=C/c1ccc(C#N)cc1)C1CC1: 0

C6H8BrClO (±0.8 kJ/mol)

O=C1CC[C@H](Br)C[C@H]1Cl: 0
O=C1CC[C@H](Br)C[C@@H]1Cl: 6

C15H25N5O (±1.3 kJ/mol)

C[C@H](c1ncnnc1N(C)O)[C@@]12CCCC[C@@H]1NCCC2: 0
C[C@H](c1ncnnc1N(C)O)[C@]12CCCC[C@@H]1NCCC2: 5
C[C@H](c1ncnnc1N(C)O)[C@@]12CCCC[C@H]1NCCC2: 7
C[C@H](c1ncnnc1N(C)O)[C@]12CCCC[C@H]1NCCC2: 11

C4H8BNO6 (±2 kJ/mol)

COC(=O)[C@H](NB(O)O)C(=O)O: 0
O=C(O)CN[C@H](B(O)O)C(=O)O: 51
CC(=O)ON[C@H](B(O)O)C(=O)O: 178
CC(=O)O[C@H](C[N+](=O)[O-])B(O)O: 352
O=C(C[C@H](O)B(O)O)C[N+](=O)[O-]: 428